**Computed vibrations (gas phase, harmonic)**

O=[N+]([O-])c1ccc(/C=[O+]/[O-])cc1, C7H5NO4:

Frequencies (harmonic, cm-1): 51, 64, 118, 151, 184, 252, 302, 328, 415, 440, 494, 496, 534, 636, 692, 696, 761, 846, 850, 860, 890, 899, 989, 994, 1003, 1030, 1125, 1131, 1196, 1230, 1295, 1333, 1347, 1382, 1427, 1474, 1536, 1587, 1640, 1648, 3186, 3195, 3214, 3238, 3240
Zero-point energy: 301.5 kJ/mol
Entropy at 298.15 K (vibrations below 60 cm^-1 counted as 60): 417.2 J/(mol K)
Rotational constants (GHz): 3.600, 0.407, 0.365

CSCOC(=O)CF, C4H7FO2S:

Frequencies (harmonic, cm-1): 27, 62, 86, 97, 169, 205, 267, 322, 366, 493, 584, 690, 713, 778, 868, 942, 976, 985, 1044, 1048, 1140, 1224, 1276, 1302, 1354, 1374, 1432, 1459, 1475, 1484, 1492, 1830, 3059, 3071, 3094, 3126, 3152, 3166, 3169
Zero-point energy: 295.5 kJ/mol
Entropy at 298.15 K (vibrations below 60 cm^-1 counted as 60): 407.9 J/(mol K)
Rotational constants (GHz): 3.777, 0.846, 0.763

NC(=O)[C@H]1CCC[C@@H]2CCC[C@H](/C=N\O)[C@@H]2C1, C13H22N2O2:

Frequencies (harmonic, cm-1): 18, 55, 70, 106, 117, 132, 169, 174, 236, 247, 293, 298, 313, 329, 379, 381, 395, 404, 418, 441, 472, 489, 505, 531, 550, 578, 622, 646, 708, 726, 757, 810, 835, 846, 862, 890, 910, 912, 930, 938, 959, 966, 984, 993, 1036, 1056, 1076, 1084, 1101, 1110, 1117, 1142, 1154, 1168, 1176, 1210, 1230, 1238, 1250, 1267, 1291, 1295, 1307, 1311, 1328, 1331, 1340, 1347, 1362, 1375, 1376, 1378, 1386, 1393, 1402, 1403, 1408, 1415, 1434, 1478, 1487, 1492, 1496, 1504, 1505, 1508, 1629, 1701, 1756, 2997, 3004, 3011, 3013, 3014, 3022, 3024, 3030, 3031, 3041, 3050, 3060, 3061, 3066, 3069, 3080, 3091, 3097, 3149, 3599, 3725, 3843
Zero-point energy: 911.1 kJ/mol
Entropy at 298.15 K (vibrations below 60 cm^-1 counted as 60): 525.2 J/(mol K)
Rotational constants (GHz): 0.565, 0.482, 0.310

O=C(C1CCC1)[C@H]1CCS[C@H]2SCCC[C@@H]2S1, C13H20OS3:

Frequencies (harmonic, cm-1): 25, 40, 58, 67, 92, 124, 136, 167, 189, 206, 221, 266, 273, 286, 304, 320, 326, 343, 366, 385, 422, 485, 496, 592, 641, 666, 691, 713, 728, 744, 763, 789, 811, 830, 842, 858, 885, 896, 930, 939, 944, 950, 957, 982, 996, 1029, 1044, 1051, 1073, 1084, 1117, 1135, 1138, 1154, 1173, 1179, 1202, 1211, 1214, 1225, 1252, 1254, 1261, 1272, 1274, 1283, 1284, 1308, 1319, 1322, 1345, 1359, 1375, 1388, 1394, 1401, 1467, 1470, 1477, 1479, 1484, 1490, 1495, 1515, 1743, 3020, 3027, 3031, 3034, 3038, 3048, 3063, 3070, 3070, 3073, 3074, 3079, 3085, 3087, 3094, 3106, 3122, 3131, 3137, 3142
Zero-point energy: 819.5 kJ/mol
Entropy at 298.15 K (vibrations below 60 cm^-1 counted as 60): 554.6 J/(mol K)
Rotational constants (GHz): 0.553, 0.263, 0.209

O=C(C1CCC1)[C@H]1CCS[C@@H]2SCCC[C@@H]2S1, C13H20OS3:

Frequencies (harmonic, cm-1): 18, 39, 42, 82, 103, 118, 136, 150, 202, 218, 226, 238, 244, 266, 285, 314, 317, 348, 369, 392, 472, 488, 546, 593, 613, 678, 692, 702, 720, 734, 738, 788, 796, 810, 832, 851, 878, 907, 940, 950, 952, 954, 958, 987, 1002, 1029, 1043, 1054, 1064, 1089, 1125, 1129, 1130, 1151, 1165, 1190, 1204, 1211, 1230, 1237, 1252, 1254, 1258, 1262, 1264, 1281, 1283, 1299, 1305, 1322, 1333, 1342, 1381, 1382, 1393, 1397, 1458, 1470, 1480, 1485, 1486, 1491, 1492, 1515, 1755, 3032, 3033, 3041, 3042, 3049, 3061, 3067, 3069, 3070, 3073, 3078, 3080, 3083, 3095, 3098, 3111, 3117, 3121, 3134, 3143
Zero-point energy: 819.3 kJ/mol
Entropy at 298.15 K (vibrations below 60 cm^-1 counted as 60): 554.8 J/(mol K)
Rotational constants (GHz): 0.640, 0.220, 0.184

C=C[C@H](N/C=C\OC(C)=O)c1ccc(Cl)cc1, C13H14ClNO2:

Frequencies (harmonic, cm-1): 20, 24, 30, 45, 58, 63, 88, 96, 130, 165, 192, 213, 232, 309, 322, 366, 390, 398, 415, 438, 511, 529, 545, 603, 624, 639, 652, 665, 713, 732, 742, 783, 834, 843, 856, 913, 948, 950, 961, 973, 991, 995, 1016, 1034, 1070, 1073, 1116, 1118, 1126, 1158, 1186, 1193, 1230, 1258, 1276, 1300, 1310, 1316, 1323, 1363, 1382, 1411, 1438, 1459, 1481, 1488, 1489, 1529, 1623, 1645, 1692, 1737, 1815, 2978, 3066, 3141, 3144, 3160, 3177, 3184, 3194, 3211, 3212, 3213, 3240, 3274, 3569
Zero-point energy: 642.5 kJ/mol
Entropy at 298.15 K (vibrations below 60 cm^-1 counted as 60): 571.8 J/(mol K)
Rotational constants (GHz): 0.788, 0.155, 0.136